Calculated bond dissociation enthalpies (gas phase, 298.15 K, from a machine-learned potential, ±0.5 kcal/mol)

**CCc1cnc(CN)cn1**

bond	radicals formed	bond dissociation enthalpy (kcal/mol)
C-H	CCc1[c]nc(CN)cn1 + hydrogen atom, [H]	106.2
C-H	CCc1cnc(CN)[c]n1 + hydrogen atom, [H]	106.1
C-H	[CH2]Cc1cnc(CN)cn1 + hydrogen atom, [H]	101.5
N-H	CCc1cnc(C[NH])cn1 + hydrogen atom, [H]	99.8
C-C	ethyl radical, [CH2]C + NCc1cn[c]cn1	99.2
C-C	CCc1cn[c]cn1 + [CH2]N	92.1
C-H	C[CH]c1cnc(CN)cn1 + hydrogen atom, [H]	86.4
C-H	CCc1cnc([CH]N)cn1 + hydrogen atom, [H]	80.0
C-C	methyl radical, [CH3] + [CH2]c1cnc(CN)cn1	78.1
C-N	[CH2]c1cnc(CC)cn1 + amino radical, [NH2]	73.8

**CCc1cnc(CO)cn1**

bond	radicals formed	bond dissociation enthalpy (kcal/mol)
C-H	CCc1[c]nc(CO)cn1 + hydrogen atom, [H]	108.0
C-H	CCc1cnc(CO)[c]n1 + hydrogen atom, [H]	106.5
O-H	CCc1cnc(C[O])cn1 + hydrogen atom, [H]	106.4
C-H	[CH2]Cc1cnc(CO)cn1 + hydrogen atom, [H]	102.0
C-C	ethyl radical, [CH2]C + OCc1cn[c]cn1	100.7
C-C	CCc1cn[c]cn1 + [CH2]O	97.4
C-H	C[CH]c1cnc(CO)cn1 + hydrogen atom, [H]	87.3
C-O	[CH2]c1cnc(CC)cn1 + hydroxyl radical, [OH]	83.3
C-H	CCc1cnc([CH]O)cn1 + hydrogen atom, [H]	79.0
C-C	methyl radical, [CH3] + [CH2]c1cnc(CO)cn1	78.9